# Computed tautomers (isolated molecules, 298.15 K, ±0.02 eV)

{"tautomer_a": "CC(=O)Nc1ccc(O)o1", "tautomer_b": "CC(=O)N=C1CC=C(O)O1", "delta_h_a_to_b_ev": 0.263, "delta_g_a_to_b_ev": 0.293, "b_at_equilibrium": "<1"}
{"tautomer_a": "CC(=O)Nc1ccc(O)o1", "tautomer_b": "CC(O)=NC1=CCC(=O)O1", "delta_h_a_to_b_ev": -0.304, "delta_g_a_to_b_ev": -0.257, "b_at_equilibrium": ">99"}
{"tautomer_a": "CC(=O)Nc1ccc(O)o1", "tautomer_b": "C=C(O)N=C1CCC(=O)O1", "delta_h_a_to_b_ev": 0.071, "delta_g_a_to_b_ev": 0.119, "b_at_equilibrium": "<1"}
{"tautomer_a": "CC(=O)Nc1ccc(O)o1", "tautomer_b": "C=C(O)Nc1ccc(O)o1", "delta_h_a_to_b_ev": 1.074, "delta_g_a_to_b_ev": 1.077, "b_at_equilibrium": "<1"}
{"tautomer_a": "CC(=O)Nc1ccc(S)o1", "tautomer_b": "C=C(O)N=C1CC=C(S)O1", "delta_h_a_to_b_ev": 1.245, "delta_g_a_to_b_ev": 1.270, "b_at_equilibrium": "<1"}
{"tautomer_a": "CC(=O)Nc1ccc(S)o1", "tautomer_b": "CC(=O)NC1=CCC(=S)O1", "delta_h_a_to_b_ev": 0.130, "delta_g_a_to_b_ev": 0.144, "b_at_equilibrium": "<1"}
{"tautomer_a": "CC(=O)Nc1ccc(S)o1", "tautomer_b": "C=C(O)NC1=CCC(=S)O1", "delta_h_a_to_b_ev": 1.155, "delta_g_a_to_b_ev": 1.187, "b_at_equilibrium": "<1"}
{"tautomer_a": "CC(=O)Nc1ccc(S)o1", "tautomer_b": "CC(=O)N=C1CC=C(S)O1", "delta_h_a_to_b_ev": 0.473, "delta_g_a_to_b_ev": 0.490, "b_at_equilibrium": "<1"}
{"tautomer_a": "CC(=O)Oc1ccc(CO)o1", "tautomer_b": "C=C(O)Oc1ccc(CO)o1", "delta_h_a_to_b_ev": 1.150, "delta_g_a_to_b_ev": 1.160, "b_at_equilibrium": "<1"}